Heats of reaction, calculated (gas phase, 298.15 K, machine-learned potential, ±0.03 eV)

{"reaction": "CCO (ethanol) + CCc1cccc(C)c1 ⇌ CCc1cccc(CCO)c1 + C (methane)", "type": "reverse of the exchange of groups with methane", "delta_h_ev": -0.171}
{"reaction": "CCc1cccc(CC)c1 + CO (methanol) ⇌ CCc1cccc(CCO)c1 + C (methane)", "type": "reverse of the exchange of groups with methane", "delta_h_ev": -0.301}
{"reaction": "BrC1CCN(c2cccs2)C1Br ⇌ C1=CN(c2cccs2)CC1 + BrBr (bromine)", "type": "reverse of the addition of bromine to the C=C bond", "delta_h_ev": 1.364}
{"reaction": "ClC1CCN(c2cccs2)C1 ⇌ C1=CN(c2cccs2)CC1 + Cl (hydrogen chloride)", "type": "reverse of the addition of hydrogen chloride to the C=C bond", "delta_h_ev": 0.507}